**Bonds broken and formed (computed, gas phase, 298.15 K, bond dissociation enthalpies in kJ/mol, machine-learned potential, ±2 kJ/mol)**

COC(N)CCN + ClCl (chlorine) → NCCl + COC(N)CCl
Broken: C-C in COC(N)CCN 348.8, Cl-Cl in ClCl (chlorine) 242.0
Formed: C-Cl in NCCl 342.8, C-Cl in COC(N)CCl 355.9
ΔH = 590.8 - 698.7 = -107.9 kJ/mol